Calculated deprotonation enthalpies (gas phase, 298.15 K, machine-learned potential, ±3 kJ/mol)

**CC(=O)Oc1ccc(Cl)cc1S(C)(=O)=O**

ion formed: atom; deprotonation enthalpy (kJ/mol)
[CH2-]C(=O)Oc1ccc(Cl)cc1S(C)(=O)=O: C; 1460
[CH2-]S(=O)(=O)c1cc(Cl)ccc1OC(C)=O: C; 1485

**CC(=O)Oc1ccc(F)c(C(N)=O)c1**

CC(=O)Oc1ccc(F)c(C([NH-])=O)c1: N; 1480
[CH2-]C(=O)Oc1ccc(F)c(C(N)=O)c1: C; 1495

**CC(=O)Oc1ccc(N)cc1Br**

CC(=O)Oc1ccc([NH-])cc1Br: N; 1489
[CH2-]C(=O)Oc1ccc(N)cc1Br: C; 1515

**CC(=O)Oc1ccc(S(C)(=O)=O)c(C)c1**

[CH2-]C(=O)Oc1ccc(S(C)(=O)=O)c(C)c1: C; 1473
[CH2-]S(=O)(=O)c1ccc(OC(C)=O)cc1C: C; 1506

**CC(=O)Oc1ccc(S(C)(=O)=O)cc1C=O**

[CH2-]C(=O)Oc1ccc(S(C)(=O)=O)cc1C=O: C; 1445
[CH2-]S(=O)(=O)c1ccc(OC(C)=O)c(C=O)c1: C; 1489

**CC(=O)Oc1ccc(S)cc1C(C)(C)C**

CC(=O)Oc1ccc([S-])cc1C(C)(C)C: S; 1405
[CH2-]C(=O)Oc1ccc(S)cc1C(C)(C)C: C; 1493

**CC(=O)c1cc(C(N)=O)ccc1S(C)(=O)=O**

CC(=O)c1cc(C([NH-])=O)ccc1S(C)(=O)=O: N; 1426
[CH2-]C(=O)c1cc(C(N)=O)ccc1S(C)(=O)=O: C; 1455
[CH2-]S(=O)(=O)c1ccc(C(N)=O)cc1C(C)=O: C; 1483

**CC(=O)c1cc(O)ccc1C(N)=O**

CC(=O)c1cc([O-])ccc1C(N)=O: O; 1392
[CH2-]C(=O)c1cc(O)ccc1C(N)=O: C; 1439
CC(=O)c1cc(O)ccc1C([NH-])=O: N; 1451